**Geometry of CC(C)(C)/C(=N/OCCO)C(=O)c1nnco1, C10H15N3O4 (computed, gas phase, Å, at the energy minimum)**

Rotational constants (GHz): 0.542, 0.441, 0.308

32
CC(C)(C)/C(=N/OCCO)C(=O)c1nnco1 C10H15N3O4
C -0.6428 0.6343 1.9480
O -2.2357 2.5730 -1.0489
C -2.0814 1.2949 3.3182
H 2.6073 -1.9222 1.1329
C -0.0306 -2.5340 0.5754
O -0.7668 1.0075 3.2387
H -1.0620 -2.2577 0.3559
C 0.9530 -1.7258 -0.2780
N -1.7612 0.6802 1.3004
C -1.2414 2.4349 -2.0381
O 1.6344 0.1536 2.2008
C 0.6873 0.1931 1.4523
H 0.1616 3.7467 -1.0711
H 3.1029 -1.5615 -0.5228
H -2.1298 1.8530 -0.4162
H -1.4795 3.1419 -2.8331
H 2.5289 -3.1825 -0.1067
H -2.4714 1.6322 4.2605
H -0.3163 -1.7351 -2.0379
H 0.8392 -3.0729 -1.9405
C 0.6997 -2.0077 -1.7549
H 0.8844 2.6804 -2.3095
N 0.6552 0.5902 -0.9359
C 0.7504 -0.2555 0.0160
O 0.5158 1.8870 -0.4393
H 0.1497 -2.3883 1.6421
H 1.3873 -1.4504 -2.3873
C 0.1405 2.7534 -1.5138
H 0.0944 -3.5957 0.3645
C 2.3899 -2.1179 0.0846
H -1.2429 1.4305 -2.4687
N -2.7199 1.1200 2.2124